## Bond lengths and angles, calculated (isolated molecules, atoms numbered as in the SMILES, hydrogens last)

### O[C@@H](c1cnncn1)c1cccnn1

bond	length (Å)
O1-C2	1.396
C2-C3	1.515
C3:C4	1.398
C4:N5	1.327
N5:N6	1.334
N6:C7	1.327
C7:N8	1.338
C2-C9	1.521
C9:C10	1.399
C10:C11	1.373
C11:C12	1.398
C12:N13	1.326
N13:N14	1.334
N8:C3	1.324
N14:C9	1.323

angle	value (degrees)
O1-C2-C3	110.7
O1-C2-C9	111.2
C3-C2-C9	110.2
C2-C3-C4	122.1
C2-C3-N8	117.7
C4-C3-N8	120.2
C3-C4-N5	121.6
C4-N5-N6	118.5
N5-N6-C7	117.9
N6-C7-N8	127.1
C7-N8-C3	114.8
C2-C9-C10	122.9
C2-C9-N14	114.1
C10-C9-N14	123.0

### CCO[C@@H]1C[C@@H](NO)N(C(C)(C)C/C=C/c2ccncc2)C1

bond	length (Å)
C1-C2	1.509
C2-O3	1.415
O3-C4	1.408
C4-C5	1.526
C5-C6	1.520
C6-N7	1.473
N7-O8	1.442
C6-N9	1.459
N9-C10	1.474
C10-C11	1.527
C10-C12	1.533
C10-C13	1.540
C13-C14	1.495
C14=C15	1.337
C15-C16	1.467
C16:C17	1.397
C17:C18	1.386
C18:N19	1.338
N19:C20	1.334
C20:C21	1.389
N9-C22	1.464
C22-C4	1.517
C21:C16	1.394

angle	value (degrees)
C1-C2-O3	108.2
C2-O3-C4	112.8
O3-C4-C5	115.3
O3-C4-C22	109.1
C5-C4-C22	101.8
C4-C5-C6	102.1
C5-C6-N7	109.6
C5-C6-N9	106.3
N7-C6-N9	107.5
C6-N7-O8	106.3
C6-N9-C10	117.1
C6-N9-C22	108.9
C10-N9-C22	116.1
N9-C10-C11	108.7

### OC[C@@H]1C[C@@H]1/C=C/Cc1ccccc1

bond	length (Å)
O1-C2	1.419
C2-C3	1.501
C3-C4	1.498
C4-C5	1.509
C5-C6	1.476
C6=C7	1.336
C7-C8	1.499
C8-C9	1.511
C9:C10	1.392
C10:C11	1.392
C11:C12	1.389
C12:C13	1.392
C13:C14	1.389
C5-C3	1.517
C14:C9	1.396

angle	value (degrees)
O1-C2-C3	112.1
C2-C3-C4	120.4
C2-C3-C5	119.1
C4-C3-C5	60.0
C3-C4-C5	60.6
C4-C5-C6	120.2
C4-C5-C3	59.3
C6-C5-C3	120.5
C5-C6-C7	124.0
C6-C7-C8	124.4
C7-C8-C9	112.3
C8-C9-C10	121.0
C8-C9-C14	120.3
C10-C9-C14	118.7

### OC[C@@H]1C[C@H]1/C=C/Cc1ccccc1

bond	length (Å)
O1-C2	1.419
C2-C3	1.498
C3-C4	1.502
C4-C5	1.511
C5-C6	1.481
C6=C7	1.334
C7-C8	1.499
C8-C9	1.511
C9:C10	1.392
C10:C11	1.392
C11:C12	1.389
C12:C13	1.392
C13:C14	1.389
C5-C3	1.502
C14:C9	1.396

angle	value (degrees)
O1-C2-C3	112.2
C2-C3-C4	119.6
C2-C3-C5	118.4
C4-C3-C5	60.4
C3-C4-C5	59.8
C4-C5-C6	120.1
C4-C5-C3	59.8
C6-C5-C3	121.9
C5-C6-C7	125.3
C6-C7-C8	124.2
C7-C8-C9	112.0
C8-C9-C10	121.2
C8-C9-C14	120.1
C10-C9-C14	118.7

### C=C[C@@H](Oc1ccccc1)SC#N

bond	length (Å)
C1=C2	1.331
C2-C3	1.483
C3-O4	1.390
O4-C5	1.379
C5:C6	1.392
C6:C7	1.385
C7:C8	1.393
C8:C9	1.387
C9:C10	1.395
C3-S11	1.881
S11-C12	1.684
C12#N13	1.163
C10:C5	1.389

angle	value (degrees)
C1-C2-C3	122.1
C2-C3-O4	109.2
C2-C3-S11	109.7
O4-C3-S11	106.6
C3-O4-C5	119.0
O4-C5-C6	114.6
O4-C5-C10	124.6
C6-C5-C10	120.8
C5-C6-C7	119.6
C6-C7-C8	120.4
C7-C8-C9	119.4
C8-C9-C10	121.0
C9-C10-C5	118.8
C3-S11-C12	96.5